## Calculated bond dissociation enthalpy by substituent (gas phase, 298.15 K, ±0.5 kcal/mol)

substituent: molecule, product, bond dissociation enthalpy (kcal/mol)
- H: CSCCC=O, CSCC[C]=O + [H], 89.0
- methyl: CSCC(C)C=O, CSCC(C)[C]=O + [H], 89.0
- allyl: C=CCC(C=O)CSC, C=CCC([C]=O)CSC + [H], 89.2
- 2-oxopropyl: CSCC(C=O)CC(C)=O, CSCC([C]=O)CC(C)=O + [H], 89.5
- fluoro: CSCC(F)C=O, CSCC(F)[C]=O + [H], 90.1
- methoxycarbonyl: COC(=O)C(C=O)CSC, COC(=O)C([C]=O)CSC + [H], 91.2